## Calculated reaction thermochemistry (isolated molecules, 298.15 K, machine-learned potential, ±3 kJ/mol)

{"reaction": "CC(C)(C)COC(=O)CC1CC1 + [H][H] -> CCCCC(=O)OCC(C)(C)C", "type": "opening of the three-membered ring with hydrogen", "heat_of_reaction_kj_per_mol": -153}
{"reaction": "CC(C)(C)COC(=O)CC1CC1 + [H][H] -> CC(C)CC(=O)OCC(C)(C)C", "type": "opening of the three-membered ring with hydrogen", "heat_of_reaction_kj_per_mol": -161}
{"reaction": "CC(C)(C)COC(=O)CC1CC1 + C -> CC(C)(C)C + COC(=O)CC1CC1", "type": "exchange of groups with methane", "heat_of_reaction_kj_per_mol": 22}
{"reaction": "CC(C)(C)COC(=O)CC1CC1 + ClCl -> CC(C)(C)COC(=O)CC1(Cl)CC1 + Cl", "type": "chlorination of a saturated carbon", "heat_of_reaction_kj_per_mol": -123}
{"reaction": "O=C1CC(F)CCN1C1CC1 + [H][H] -> CC(C)N1CCC(F)CC1=O", "type": "opening of the three-membered ring with hydrogen", "heat_of_reaction_kj_per_mol": -163}
{"reaction": "O=C1CC(F)CCN1C1CC1 + [H][H] -> CCCN1CCC(F)CC1=O", "type": "opening of the three-membered ring with hydrogen", "heat_of_reaction_kj_per_mol": -158}
{"reaction": "O=C1CC(F)CCN1C1CC1 + ClCl -> O=C1CC(F)CCN1C1CC1Cl + Cl", "type": "chlorination of a saturated carbon", "heat_of_reaction_kj_per_mol": -115}
{"reaction": "O=C1CC(F)CCN1C1CC1 + ClCl -> O=C1CC(F)CCN1C1(Cl)CC1 + Cl", "type": "chlorination of a saturated carbon", "heat_of_reaction_kj_per_mol": -126}
{"reaction": "COC(C)CC(C)=O + CN -> CN=C(C)CC(C)OC + O", "type": "imine formation with methylamine", "heat_of_reaction_kj_per_mol": 0}
{"reaction": "COC(C)CC(C)=O + ClCl -> COC(CCl)CC(C)=O + Cl", "type": "chlorination of a saturated carbon", "heat_of_reaction_kj_per_mol": -119}
{"reaction": "COC(C)CC(C)=O + [H][H] -> COC(C)CC(C)O", "type": "hydrogenation of the C=O bond", "heat_of_reaction_kj_per_mol": -61}
{"reaction": "COC(C)CC(C)=O + NO -> COC(C)CC(C)=NO + O", "type": "oxime formation", "heat_of_reaction_kj_per_mol": -48}
{"reaction": "OCCCOC=CC1CC1 + [H][H] -> CC(C)C=COCCCO", "type": "opening of the three-membered ring with hydrogen", "heat_of_reaction_kj_per_mol": -154}
{"reaction": "OCCCOC=CC1CC1 + Br -> OCCCOC(Br)CC1CC1", "type": "addition of hydrogen bromide to the C=C bond", "heat_of_reaction_kj_per_mol": -77}
{"reaction": "OCCCOC=CC1CC1 + Cl -> OCCCOCC(Cl)C1CC1", "type": "addition of hydrogen chloride to the C=C bond", "heat_of_reaction_kj_per_mol": -55}
{"reaction": "OCCCOC=CC1CC1 + BrBr -> OCCCOC(Br)C(Br)C1CC1", "type": "addition of bromine to the C=C bond", "heat_of_reaction_kj_per_mol": -120}
{"reaction": "CNc1cncc(C)c1 + ClCl -> Cc1cncc(NCCl)c1 + Cl", "type": "chlorination of a saturated carbon", "heat_of_reaction_kj_per_mol": -135}
{"reaction": "CNc1cncc(C)c1 + ClCl -> CNc1cncc(CCl)c1 + Cl", "type": "chlorination of a saturated carbon", "heat_of_reaction_kj_per_mol": -113}
{"reaction": "CNc1cncc(C)c1 + O[N+](=O)[O-] -> CNc1cnc([N+](=O)[O-])c(C)c1 + O", "type": "nitration of the aromatic ring with nitric acid", "heat_of_reaction_kj_per_mol": -123}
{"reaction": "CNc1cncc(C)c1 + ClCl -> CNc1cnc(Cl)c(C)c1 + Cl", "type": "chlorination of the aromatic ring", "heat_of_reaction_kj_per_mol": -131}
{"reaction": "CC(CCN)Cc1ccccc1 + ClCl -> CC(Cl)(CCN)Cc1ccccc1 + Cl", "type": "chlorination of a saturated carbon", "heat_of_reaction_kj_per_mol": -137}
{"reaction": "CC(CCN)Cc1ccccc1 + O[N+](=O)[O-] -> CC(CCN)Cc1cccc([N+](=O)[O-])c1 + O", "type": "nitration of the aromatic ring with nitric acid", "heat_of_reaction_kj_per_mol": -132}
{"reaction": "CC(CCN)Cc1ccccc1 + C -> CC(C)CCN + Cc1ccccc1", "type": "exchange of groups with methane", "heat_of_reaction_kj_per_mol": 14}
{"reaction": "CC(CCN)Cc1ccccc1 + ClCl -> CC(CCN)Cc1ccc(Cl)cc1 + Cl", "type": "chlorination of the aromatic ring", "heat_of_reaction_kj_per_mol": -124}